Computed geometry and vibrations (gas phase, Å, at the energy minimum)

**CC(=O)/C=C(\O)[Si](C)(C)C, C7H14O2Si**

24
C7H14O2Si
O -1.390 0.458 -3.016
C -1.344 -0.836 2.380
H -2.096 -1.509 1.967
H -0.245 3.271 -2.531
H 0.938 1.485 1.908
H 0.726 1.465 -0.697
H -1.797 0.149 2.491
H 2.245 0.544 1.182
C -0.022 0.826 -1.143
C -0.008 2.394 -3.133
C 0.922 -2.460 1.106
O -1.386 -1.091 -0.963
C 1.384 0.492 1.849
H 1.800 -2.433 0.460
C -0.460 -0.266 -0.455
H -1.623 -0.732 -1.854
Si 0.146 -0.774 1.265
H 1.750 0.232 2.843
H -0.451 2.493 -4.119
H 0.211 -3.168 0.680
H -1.073 -1.198 3.373
H 1.077 2.337 -3.215
H 1.232 -2.837 2.082
C -0.537 1.159 -2.458

Harmonic vibrations (cm^-1): 30, 72, 85, 100, 123, 148, 164, 173, 180, 181, 195, 229, 240, 316, 376, 385, 541, 575, 639, 640, 683, 707, 713, 770, 777, 808, 810, 868, 871, 884, 925, 929, 999, 1049, 1152, 1238, 1289, 1289, 1296, 1378, 1393, 1434, 1456, 1461, 1462, 1468, 1470, 1475, 1479, 1485, 1622, 1678, 3030, 3031, 3032, 3047, 3112, 3114, 3116, 3116, 3117, 3122, 3123, 3166, 3205, 3270
Zero-point energy: 123.4 kcal/mol
Entropy at 298.15 K (vibrations below 60 cm^-1 counted as 60): 489.1 J/(mol K)
Rotational constants (GHz): 1.955, 0.604, 0.542

**c1cc2c(cn1)CC[C@H]1CCC[C@H]21, C12H15N**

28
C12H15N
H -1.247 -1.266 1.740
C 0.604 2.368 -0.218
H -0.149 -2.624 1.536
C -0.311 -1.300 -0.176
H 0.723 -0.703 3.032
C -0.772 0.216 -1.959
C 1.001 0.644 1.392
H 0.690 -1.494 -0.587
C 1.872 1.541 2.012
H -0.942 -1.605 -3.156
H 0.120 2.744 -1.109
C 0.851 -0.756 1.950
C 1.495 3.171 0.477
H 2.398 1.234 2.910
H -1.626 0.351 -0.004
C -1.341 -2.014 -1.041
H -2.484 -0.993 -2.602
H 0.221 0.282 -2.408
H -1.348 1.071 -2.311
H -1.070 -3.045 -1.263
C -0.635 0.165 -0.440
H 1.793 -1.284 1.781
C 0.340 1.079 0.238
H 1.715 4.173 0.132
N 2.129 2.777 1.586
C -0.284 -1.564 1.315
H -2.298 -2.033 -0.513
C -1.445 -1.135 -2.313

Harmonic vibrations (cm^-1): 73, 81, 116, 204, 214, 240, 329, 380, 414, 427, 465, 490, 559, 612, 630, 659, 743, 772, 791, 810, 850, 869, 912, 922, 929, 950, 976, 991, 1000, 1022, 1032, 1072, 1088, 1118, 1148, 1164, 1190, 1198, 1201, 1232, 1242, 1255, 1273, 1280, 1283, 1312, 1318, 1318, 1331, 1346, 1358, 1375, 1395, 1410, 1445, 1484, 1493, 1501, 1504, 1521, 1529, 1603, 1642, 2972, 2988, 3023, 3025, 3038, 3046, 3068, 3070, 3080, 3092, 3101, 3118, 3145, 3170, 3192
Zero-point energy: 154.7 kcal/mol
Entropy at 298.15 K (vibrations below 60 cm^-1 counted as 60): 416.8 J/(mol K)
Rotational constants (GHz): 1.619, 0.630, 0.469

**Oc1cncnc1Sc1cnc2ccccc2c1, C13H9N3OS**

27
C13H9N3OS
C -3.543 1.235 2.776
C -1.984 2.582 1.517
C -2.942 2.482 2.493
C -0.946 -0.883 -0.525
H -1.518 3.532 1.293
N 4.085 -2.437 -0.645
H -4.297 1.172 3.548
N -1.859 -0.961 0.407
C -0.595 1.476 -0.218
H 4.726 -2.622 -2.611
C -0.275 0.320 -0.873
C 3.026 -1.331 -2.468
O 2.990 -1.096 -3.802
H -3.241 3.358 3.050
C -1.590 1.436 0.787
C 4.003 -2.164 -1.949
H -3.622 -0.854 2.281
C -3.178 0.110 2.081
C -2.192 0.187 1.072
S 0.906 0.340 -2.180
N 2.191 -1.048 -0.258
H -0.695 -1.798 -1.049
C 3.165 -1.872 0.131
H -0.094 2.406 -0.453
H 2.142 -0.704 -4.038
H 3.208 -2.096 1.187
C 2.129 -0.771 -1.553

Harmonic vibrations (cm^-1): 18, 21, 45, 113, 138, 179, 183, 216, 278, 280, 354, 395, 398, 411, 439, 458, 483, 486, 523, 529, 577, 603, 609, 644, 654, 694, 762, 764, 779, 797, 857, 879, 880, 923, 932, 955, 973, 980, 983, 1005, 1036, 1104, 1124, 1145, 1155, 1163, 1197, 1213, 1240, 1256, 1269, 1286, 1356, 1363, 1385, 1406, 1434, 1444, 1475, 1490, 1532, 1594, 1610, 1618, 1633, 1664, 3164, 3179, 3187, 3187, 3191, 3204, 3204, 3213, 3764
Zero-point energy: 123.9 kcal/mol
Entropy at 298.15 K (vibrations below 60 cm^-1 counted as 60): 496.3 J/(mol K)
Rotational constants (GHz): 1.082, 0.191, 0.180

**CSc1ccc(B(O)O)o1, C5H7BO3S**

17
C5H7BO3S
H 1.130 2.664 -0.082
H -3.641 -2.042 -0.816
H 1.757 -1.843 0.938
O 2.408 -1.285 1.369
C 0.656 1.723 -0.299
C -2.866 -1.382 -0.433
C -0.722 0.150 -1.075
H -2.233 -1.935 0.255
B 2.228 0.033 1.079
H 3.754 0.566 2.138
H -3.323 -0.533 0.067
O 0.227 -0.468 -0.317
O 3.074 0.964 1.591
S -1.912 -0.831 -1.868
H -1.106 2.215 -1.617
C 1.069 0.509 0.168
C -0.501 1.495 -1.097

Harmonic vibrations (cm^-1): 39, 65, 100, 110, 155, 162, 272, 327, 332, 443, 504, 514, 578, 603, 615, 656, 713, 722, 823, 892, 942, 955, 977, 996, 1015, 1031, 1043, 1134, 1169, 1217, 1348, 1356, 1372, 1452, 1475, 1492, 1525, 1618, 3055, 3153, 3157, 3258, 3272, 3860, 3864
Zero-point energy: 77.7 kcal/mol
Entropy at 298.15 K (vibrations below 60 cm^-1 counted as 60): 426.2 J/(mol K)
Rotational constants (GHz): 2.541, 0.611, 0.522